**Calculated electron affinities of radicals (isolated molecules, 298.15 K, ±2 kJ/mol)**

radical,anion,electron affinity (kJ/mol)
[CH2]S(=O)(=O)c1cccnc1C(N)=O,[CH2-]S(=O)(=O)c1cccnc1C(N)=O,262.6
CS(=O)(=O)c1cccnc1C([NH])=O,CS(=O)(=O)c1cccnc1C([NH-])=O,333.2